Heats of reaction, calculated (gas phase, 298.15 K, from a machine-learned potential, ±0.6 kcal/mol):

reaction: heat of reaction (kcal/mol), Gibbs energy of reaction (kcal/mol)
C=C(C)C=C[N+](=O)[O-] + BrBr ⇌ C=C(C)C(Br)C(Br)[N+](=O)[O-]: -18.6, -7.2
C=C(C)C=C[N+](=O)[O-] + BrBr ⇌ CC(Br)(C=C[N+](=O)[O-])CBr: -22.6, -11.0
C=C(C)C=C[N+](=O)[O-] + Cl ⇌ CC(C)(Cl)C=C[N+](=O)[O-]: -11.5, -0.6
C=C(C)C=C[N+](=O)[O-] + O ⇌ CC(C)(O)C=C[N+](=O)[O-]: -8.7, 2.5
C=C(C)C=C[N+](=O)[O-] + C=C ⇌ CC1=CC([N+](=O)[O-])CCC1: -42.0, -28.4
C=C(C)C=C[N+](=O)[O-] + Br ⇌ C=C(C)CC(Br)[N+](=O)[O-]: -8.9, 1.5
C=C(C)C=C[N+](=O)[O-] + ClCl ⇌ C=C(C=C[N+](=O)[O-])CCl + Cl: -25.4, -24.9
C=C(C)C=C[N+](=O)[O-] + [H][H] ⇌ CC(C)C=C[N+](=O)[O-]: -25.1, -16.7
CSC1(C)CSC1 + ClCl ⇌ CC1(SCCl)CSC1 + Cl: -26.8, -25.8
CSC1(C)CSC1 + OO ⇌ CS(=O)C1(C)CSC1 + O: -52.2, -50.4
CSC1(C)CSC1 + OO ⇌ CSC1(C)CS(=O)C1 + O: -52.9, -51.5
CSC1(C)CSC1 + ClCl ⇌ CSC1(CCl)CSC1 + Cl: -26.7, -25.9